## Conformers, calculated (isolated molecules, atoms numbered as in the SMILES, hydrogens last, from a machine-learned potential, ±0.004 eV)

### CC#C/C=C/C=C/C=C\N

conformer: shape | ΔE (eV)
1: C4-C5-C6-C7 179°; C6-C7-C8-C9 178°; C8-C9-N10-H20 -156° | 0.000
2: C4-C5-C6-C7 -179°; C6-C7-C8-C9 27°; C8-C9-N10-H20 22° | 0.056
3: C4-C5-C6-C7 -178°; C6-C7-C8-C9 27°; C8-C9-N10-H20 23° | 0.056
4: C4-C5-C6-C7 -27°; C6-C7-C8-C9 177°; C8-C9-N10-H20 -24° | 0.144
5: C4-C5-C6-C7 -29°; C6-C7-C8-C9 -28°; C8-C9-N10-H20 -154° | 0.191

### CC#C/C=C/C=C\C=C/N

1: C4-C5-C6-C7 180°; C6-C7-C8-C9 177°; C8-C9-N10-H20 -23° | 0.000
2: C4-C5-C6-C7 178°; C6-C7-C8-C9 -48°; C8-C9-N10-H20 -150° | 0.052
3: C4-C5-C6-C7 172°; C6-C7-C8-C9 -50°; C8-C9-N10-H20 20° | 0.072
4: C4-C5-C6-C7 -32°; C6-C7-C8-C9 170°; C8-C9-N10-H20 -158° | 0.142

### CC#C/C=C/C=C\C=C\N

1: C4-C5-C6-C7 -180°; C6-C7-C8-C9 180°; C8-C9-N10-H20 18° | 0.000
2: C4-C5-C6-C7 173°; C6-C7-C8-C9 -38°; C8-C9-N10-H20 15° | 0.140
3: C4-C5-C6-C7 -36°; C6-C7-C8-C9 177°; C8-C9-N10-H20 -19° | 0.150
4: C4-C5-C6-C7 -172°; C6-C7-C8-C9 38°; C8-C9-N10-H20 156° | 0.152

### CS(=O)(=O)[C@H](NC=O)C(=O)O

1: C1-S2-C5-N6 -62°; S2-C5-N6-C7 96°; C5-N6-C7-O8 -12°; S2-C5-C9-O10 131°; C5-C9-O11-H18 13°; hydrogen bond O11-H···O3 1.84 Å | 0.000
2: C1-S2-C5-N6 71°; S2-C5-N6-C7 -175°; C5-N6-C7-O8 8°; S2-C5-C9-O10 73°; C5-C9-O11-H18 179° | 0.177
3: C1-S2-C5-N6 62°; S2-C5-N6-C7 81°; C5-N6-C7-O8 172°; S2-C5-C9-O10 130°; C5-C9-O11-H18 12°; hydrogen bond O11-H···O3 1.84 Å | 0.179
4: C1-S2-C5-N6 83°; S2-C5-N6-C7 156°; C5-N6-C7-O8 16°; S2-C5-C9-O10 1°; C5-C9-O11-H18 -2°; hydrogen bond N6-H···O4 2.13 Å; hydrogen bond O11-H···O8 1.68 Å | 0.200
5: C1-S2-C5-N6 76°; S2-C5-N6-C7 -86°; C5-N6-C7-O8 -3°; S2-C5-C9-O10 -180°; C5-C9-O11-H18 -178° | 0.235